Conformers of CN(C)c1cnncc1CC[C@@H](Br)[C@H]1CNc2nscc2C1 (calculated, gas phase, atoms numbered as in the SMILES, hydrogens last, from a machine-learned potential, ±0.4 kJ/mol)

conformer: shape | energy above the lowest (kJ/mol)
1: C1-N2-C4-C5 116°; C8-C9-C10-C11 59°; C9-C10-C11-C12 90°; C10-C11-C12-Br13 179°; C11-C12-C14-C15 174° | 0.00
2: C1-N2-C4-C5 24°; C8-C9-C10-C11 -96°; C9-C10-C11-C12 -176°; C10-C11-C12-Br13 -66°; C11-C12-C14-C15 48° | 8.10
3: C1-N2-C4-C5 -17°; C8-C9-C10-C11 79°; C9-C10-C11-C12 69°; C10-C11-C12-Br13 74°; C11-C12-C14-C15 -50° | 11.48
4: C1-N2-C4-C5 108°; C8-C9-C10-C11 99°; C9-C10-C11-C12 174°; C10-C11-C12-Br13 66°; C11-C12-C14-C15 176° | 13.72
5: C1-N2-C4-C5 115°; C8-C9-C10-C11 106°; C9-C10-C11-C12 175°; C10-C11-C12-Br13 -71°; C11-C12-C14-C15 55° | 14.32